Calculated geometry of O/N=C/[C@H]1CCCCC[C@H]1/N=C/c1ccc2c(n1)CCCC2, C18H25N3O (gas phase, Å, at the energy minimum):

47
C18H25N3O
C -0.2968 -2.7819 -2.5177
H 1.5480 6.3036 -0.1075
C -1.6206 2.7611 1.7831
H 2.9844 -2.6009 -3.0151
C 0.8992 0.1595 0.2414
C 0.8046 1.1387 3.4789
H 0.0836 -2.9713 -5.3466
N 0.8446 4.8867 0.8796
H -0.6363 -4.8175 -3.0359
H 2.0904 -1.7337 -4.2402
C -0.6703 -3.8397 -3.5260
C -2.2949 1.7628 2.7284
H -1.3508 2.5841 4.5045
H -2.0531 3.7535 1.9283
C 0.9714 -2.1929 -2.5056
N 1.3242 -1.2578 -1.6138
O 1.2244 5.4363 -0.3587
H -0.7971 -0.2841 3.6192
H -2.2069 -2.7968 -1.5378
C -1.2138 -2.3648 -1.5520
C -0.4830 0.6347 4.1194
H -1.8537 2.4729 0.7555
H 1.2078 1.9646 4.0716
H 1.5474 0.3383 3.5123
C -0.0995 2.9366 1.9092
H 1.9233 0.5088 0.0729
H 1.7455 1.8674 1.7220
N 0.1570 0.6074 1.1709
C 1.7115 -3.8527 -4.2583
C 0.2635 -3.8552 -4.7290
H 0.0550 -4.7284 -5.3472
H -1.5355 -1.0492 0.1352
H -0.2498 0.3645 5.1516
H -2.3043 0.7794 2.2571
H -1.7048 -3.6873 -3.8383
C 2.0215 -2.5561 -3.5225
H -2.4157 1.2296 4.7968
H 0.1241 3.5395 2.7911
C 0.7170 1.6327 2.0336
C 0.4321 -0.8752 -0.6982
H -3.3368 2.0678 2.8414
C 0.3779 3.7132 0.7239
C -1.6583 1.6108 4.1094
H 0.3147 3.2721 -0.2708
H 1.8711 -4.7038 -3.5906
H 2.3947 -3.9739 -5.0988
C -0.8572 -1.4031 -0.6268

Rotational constants (GHz): 0.473, 0.123, 0.108